## Bond strengths of NCNC(=O)OCO (calculated, gas phase, 298.15 K, ±0.5 kcal/mol)

bond: radicals formed | bond dissociation enthalpy (kcal/mol)
N-H: NC[N]C(=O)OCO + [H] | 109.8
O-H: NCNC(=O)OC[O] + [H] | 107.6
C-N: [NH]CN + O=[C]OCO | 104.0
N-H: [NH]CNC(=O)OCO + [H] | 102.4
C-O: [CH2]OC(=O)NCN + [OH] | 101.3
C-O: NCN[C]=O + [O]CO | 99.4
C-H: NCNC(=O)O[CH]O + [H] | 99.2
C-O: NCNC([O])=O + [CH2]O | 94.3
C-H: N[CH]NC(=O)OCO + [H] | 94.3
C-N: [CH2]N + [NH]C(=O)OCO | 94.1
C-N: [NH2] + [CH2]NC(=O)OCO | 83.7